Conformers of CC(C)(C)N(C(=O)N[C@H]1CC[C@H]2CCCC[C@@H]21)[C@@H]1CCCNC1 (calculated, isolated molecules, atoms numbered as in the SMILES, hydrogens last, from a machine-learned potential, ±0.4 kJ/mol)

| conformer | shape | ΔE (kJ/mol) |
| --- | --- | --- |
| 1 | C1-C2-N5-C6 -78°; C2-N5-C6-O7 33°; N5-C6-N8-C9 -175°; C6-N8-C9-C10 -57°; C2-N5-C18-C19 -106°; C11 on C12 equatorial; C9 on C17 equatorial; N5 on C18 equatorial | 0.0 |
| 2 | C1-C2-N5-C6 -79°; C2-N5-C6-O7 15°; N5-C6-N8-C9 177°; C6-N8-C9-C10 -63°; C2-N5-C18-C19 -122°; hydrogen bond N8-H···N22 2.05 Å | 7.7 |
| 3 | C1-C2-N5-C6 65°; C2-N5-C6-O7 -10°; N5-C6-N8-C9 -179°; C6-N8-C9-C10 -60°; C2-N5-C18-C19 -95°; hydrogen bond N8-H···N22 1.89 Å | 7.7 |
| 4 | C1-C2-N5-C6 -44°; C2-N5-C6-O7 -27°; N5-C6-N8-C9 -49°; C6-N8-C9-C10 155°; C2-N5-C18-C19 -124°; C11 on C12 equatorial; C9 on C17 equatorial; N5 on C18 equatorial | 13.4 |
| 5 | C1-C2-N5-C6 29°; C2-N5-C6-O7 -153°; N5-C6-N8-C9 177°; C6-N8-C9-C10 77°; C2-N5-C18-C19 -126°; C11 on C12 equatorial; C9 on C17 equatorial; N5 on C18 equatorial | 13.7 |